Effects of one substituent, computed (gas phase, 298.15 K, machine-learned potential, ±0.6 kcal/mol):

Addition of hydrogen cyanide to the carbonyl group with C#N:

{"substituent": "trifluoromethyl", "molecule": "NCC(=O)c1cccc(C(F)(F)F)c1", "product": "N#CC(O)(CN)c1cccc(C(F)(F)F)c1", "reaction_enthalpy_kcal_per_mol": -11.7}
{"substituent": "hydroxymethyl", "molecule": "NCC(=O)c1cccc(CO)c1", "product": "N#CC(O)(CN)c1cccc(CO)c1", "reaction_enthalpy_kcal_per_mol": -11.6}
{"substituent": "ethyl", "molecule": "CCc1cccc(C(=O)CN)c1", "product": "CCc1cccc(C(O)(C#N)CN)c1", "reaction_enthalpy_kcal_per_mol": -11.5}
{"substituent": "hydroxy", "molecule": "NCC(=O)c1cccc(O)c1", "product": "N#CC(O)(CN)c1cccc(O)c1", "reaction_enthalpy_kcal_per_mol": -11.4}
{"substituent": "aminomethyl", "molecule": "NCC(=O)c1cccc(CN)c1", "product": "N#CC(O)(CN)c1cccc(CN)c1", "reaction_enthalpy_kcal_per_mol": -11.3}

Bond dissociation enthalpy:

{"substituent": "bromo", "molecule": "C#Cc1cccc(C(=O)NCBr)c1", "product": "C#Cc1cccc([C]=O)c1 + [NH]CBr", "bond_dissociation_enthalpy_kcal_per_mol": 96.1}
{"substituent": "isopropyl", "molecule": "C#Cc1cccc(C(=O)NCC(C)C)c1", "product": "C#Cc1cccc([C]=O)c1 + CC(C)C[NH]", "bond_dissociation_enthalpy_kcal_per_mol": 96.9}
{"substituent": "aminomethyl", "molecule": "C#Cc1cccc(C(=O)NCCN)c1", "product": "C#Cc1cccc([C]=O)c1 + [NH]CCN", "bond_dissociation_enthalpy_kcal_per_mol": 97.6}
{"substituent": "formyl", "molecule": "C#Cc1cccc(C(=O)NCC=O)c1", "product": "C#Cc1cccc([C]=O)c1 + [NH]CC=O", "bond_dissociation_enthalpy_kcal_per_mol": 97.7}
{"substituent": "acetoxy", "molecule": "C#Cc1cccc(C(=O)NCOC(C)=O)c1", "product": "C#Cc1cccc([C]=O)c1 + CC(=O)OC[NH]", "bond_dissociation_enthalpy_kcal_per_mol": 98.8}

Deprotonation enthalpy:

{"substituent": "cyano", "molecule": "N#CCNc1cccc(C#N)c1", "product": "N#CC[N-]c1cccc(C#N)c1", "deprotonation_enthalpy_kcal_per_mol": 338.8}
{"substituent": "trifluoromethyl", "molecule": "N#CCNc1cccc(C(F)(F)F)c1", "product": "N#CC[N-]c1cccc(C(F)(F)F)c1", "deprotonation_enthalpy_kcal_per_mol": 341.9}
{"substituent": "chloro", "molecule": "N#CCNc1cccc(Cl)c1", "product": "N#CC[N-]c1cccc(Cl)c1", "deprotonation_enthalpy_kcal_per_mol": 344.0}
{"substituent": "acetoxy", "molecule": "CC(=O)Oc1cccc(NCC#N)c1", "product": "CC(=O)Oc1cccc([N-]CC#N)c1", "deprotonation_enthalpy_kcal_per_mol": 344.7}
{"substituent": "tert-butyl", "molecule": "CC(C)(C)c1cccc(NCC#N)c1", "product": "CC(C)(C)c1cccc([N-]CC#N)c1", "deprotonation_enthalpy_kcal_per_mol": 350.6}